Conformers (computed, isolated molecules, atoms numbered as in the SMILES, hydrogens last, ±0.004 eV)

CC(=O)/C=C\C(=O)CC(C)C:

{"conformer": "1", "shape": "C1-C2-C4-C5 179°; C4-C5-C6-O7 -102°; C5-C6-C8-C9 -174°; C6-C8-C9-C10 -167°", "relative_energy_ev": 0.000}
{"conformer": "2", "shape": "C1-C2-C4-C5 99°; C4-C5-C6-O7 -22°; C5-C6-C8-C9 -67°; C6-C8-C9-C10 -58°", "relative_energy_ev": 0.030}
{"conformer": "3", "shape": "C1-C2-C4-C5 -92°; C4-C5-C6-O7 13°; C5-C6-C8-C9 68°; C6-C8-C9-C10 -177°", "relative_energy_ev": 0.031}
{"conformer": "4", "shape": "C1-C2-C4-C5 -79°; C4-C5-C6-O7 -5°; C5-C6-C8-C9 -66°; C6-C8-C9-C10 -60°", "relative_energy_ev": 0.037}
{"conformer": "5", "shape": "C1-C2-C4-C5 -172°; C4-C5-C6-O7 -119°; C5-C6-C8-C9 106°; C6-C8-C9-C10 176°", "relative_energy_ev": 0.045}

NC(=O)[C@H]1C(=O)OC[C@H]1F:

{"conformer": "1", "shape": "H11-N1-C2-O3 -178°; N1-C2-C4-C5 14°; hydrogen bond N1-H···O6 2.02 Å", "relative_energy_ev": 0.000}
{"conformer": "2", "shape": "H11-N1-C2-O3 4°; N1-C2-C4-C5 130°", "relative_energy_ev": 0.214}
{"conformer": "3", "shape": "H11-N1-C2-O3 -10°; N1-C2-C4-C5 -25°", "relative_energy_ev": 0.303}

OB(O)[C@H]1CC[C@H](SCC(F)F)CS1:

{"conformer": "1", "shape": "H15-O1-B2-O3 0°; O1-B2-O3-H16 -179°; O1-B2-C4-C5 21°; C6-C7-S8-C9 75°; C7-S8-C9-C10 87°; B2 on C4 equatorial; S8 on C7 equatorial", "relative_energy_ev": 0.000}
{"conformer": "2", "shape": "H15-O1-B2-O3 -178°; O1-B2-O3-H16 178°; O1-B2-C4-C5 91°; C6-C7-S8-C9 78°; C7-S8-C9-C10 86°; B2 on C4 equatorial; S8 on C7 equatorial", "relative_energy_ev": 0.108}
{"conformer": "3", "shape": "H15-O1-B2-O3 179°; O1-B2-O3-H16 -178°; O1-B2-C4-C5 14°; C6-C7-S8-C9 71°; C7-S8-C9-C10 83°; B2 on C4 equatorial; S8 on C7 equatorial", "relative_energy_ev": 0.117}
{"conformer": "4", "shape": "H15-O1-B2-O3 -178°; O1-B2-O3-H16 178°; O1-B2-C4-C5 -168°; C6-C7-S8-C9 -68°; C7-S8-C9-C10 -101°; B2 on C4 equatorial; S8 on C7 equatorial", "relative_energy_ev": 0.121}
{"conformer": "5", "shape": "H15-O1-B2-O3 -2°; O1-B2-O3-H16 1°; O1-B2-C4-C5 143°; C6-C7-S8-C9 -58°; C7-S8-C9-C10 99°; B2 on C4 equatorial; S8 on C7 equatorial", "relative_energy_ev": 0.197}

OB(O)[C@H]1CC[C@@H](SCC(F)F)CS1:

{"conformer": "1", "shape": "H15-O1-B2-O3 -178°; O1-B2-O3-H16 -1°; O1-B2-C4-C5 -148°; C6-C7-S8-C9 -58°; C7-S8-C9-C10 -72°; B2 on C4 axial; S8 on C7 equatorial", "relative_energy_ev": 0.000}
{"conformer": "2", "shape": "H15-O1-B2-O3 -1°; O1-B2-O3-H16 -178°; O1-B2-C4-C5 32°; C6-C7-S8-C9 -77°; C7-S8-C9-C10 -85°; B2 on C4 axial; S8 on C7 equatorial", "relative_energy_ev": 0.055}
{"conformer": "3", "shape": "H15-O1-B2-O3 -178°; O1-B2-O3-H16 -2°; O1-B2-C4-C5 -149°; C6-C7-S8-C9 66°; C7-S8-C9-C10 103°; B2 on C4 axial; S8 on C7 equatorial", "relative_energy_ev": 0.068}
{"conformer": "4", "shape": "H15-O1-B2-O3 1°; O1-B2-O3-H16 -4°; O1-B2-C4-C5 -43°; C6-C7-S8-C9 -173°; C7-S8-C9-C10 147°; B2 on C4 axial; S8 on C7 equatorial", "relative_energy_ev": 0.287}
{"conformer": "5", "shape": "H15-O1-B2-O3 2°; O1-B2-O3-H16 -5°; O1-B2-C4-C5 -43°; C6-C7-S8-C9 -76°; C7-S8-C9-C10 -88°; B2 on C4 axial; S8 on C7 equatorial", "relative_energy_ev": 0.327}